# Binding of pairs of molecules, calculated (gas phase, best geometry found, against the relaxed molecules far apart, ±0.1 kcal/mol)

pair                                            binding energy (kcal/mol)  closest contact
S=CCC1CC1 with methane, C                       1.3                        H···H 2.68 Å
FCCF with chloromethane, CCl                    3.4                        F···H 2.61 Å
O/N=C/CCF with ethylene, C=C                    3.9                        H···C 2.40 Å
trimethylamine, CN(C)C with toluene, Cc1ccccc1  4.1                        N···H 2.69 Å
CCC/N=N/C with acetonitrile, CC#N               4.4                        N···H 2.47 Å
benzene, c1ccccc1 with aniline, Nc1ccccc1       4.5                        C···H 2.91 Å
benzene, c1ccccc1 with pyrrole, c1cc[nH]c1      4.8                        C···H 2.62 Å
methylamine, CN with fluoroform, FC(F)F         4.9                        N···H 2.28 Å
FCC=S with acetamide, CC(N)=O                   6.8                        F···H 2.05 Å
CC#CCOC with phenol, Oc1ccccc1                  9.6                        O···H 1.88 Å
O/C=C/CCl with dimethylamine, CNC               11.6                       H···N 1.78 Å
O=C(O)CCF with formamide, NC=O                  16.0                       H···O 1.66 Å